Distorted molecules, calculated positions (Å) and forces (eV/Å, ±0.009). Atoms in the order of the SMILES, hydrogens last

**Cl/C=C\C=C\Cl**

Energy above the relaxed shape: 0.943 eV

atom	x (Å)	y (Å)	z (Å)	Fx (eV/Å)	Fy (eV/Å)	Fz (eV/Å)
Cl1	2.360	0.928	-1.159	0.626	1.090	-1.137
C2	1.930	-0.049	0.117	-5.896	-0.316	-0.285
C3	0.580	-0.346	0.375	0.959	-0.377	0.933
C4	-0.650	0.267	-0.334	2.456	-3.673	4.038
C5	-1.867	-0.110	0.093	2.337	0.280	0.221
Cl6	-3.148	0.623	-0.602	-2.764	0.933	-1.052
H7	2.675	-0.563	0.566	2.196	-1.286	1.477
H8	0.439	-1.118	1.272	0.050	1.816	-2.119
H9	-0.378	0.908	-1.078	-0.091	1.706	-1.992
H10	-2.056	-0.743	0.944	0.127	-0.176	-0.085

**CC#C[C@H]1C[C@@H]1Oc1ccccc1**

Energy above the relaxed shape: 9.173 eV

atom	x (Å)	y (Å)	z (Å)	Fx (eV/Å)	Fy (eV/Å)	Fz (eV/Å)
C1	-2.317	3.823	-1.089	-4.478	0.279	-8.091
C2	-1.470	2.829	-1.317	6.267	-2.970	-0.438
C3	-0.442	2.168	-1.381	0.613	-3.705	0.263
C4	0.705	0.939	-1.287	-12.142	2.997	-7.299
C5	1.862	1.566	-1.324	11.762	1.753	1.651
C6	1.235	0.775	-0.105	6.075	-5.720	2.646
O7	1.850	-0.564	0.264	-0.635	1.717	-1.466
C8	0.982	-1.635	0.569	-6.320	15.367	-2.280
C9	-0.390	-1.191	0.851	-0.942	-4.070	1.054
C10	-1.325	-2.126	1.446	5.373	2.785	-2.425
C11	-0.717	-3.265	1.763	-1.222	-6.392	1.330
C12	0.564	-3.542	1.478	4.029	-5.479	1.605
C13	1.486	-2.682	0.867	6.387	-11.596	3.306
H14	-3.287	3.224	-1.904	1.753	2.233	2.016
H15	-2.763	3.728	-0.275	-3.762	-0.430	7.377
H16	-2.302	4.813	-1.420	0.880	1.278	-0.736
H17	0.602	0.182	-2.000	-0.770	-1.243	-0.622
H18	2.179	2.577	-0.975	-1.214	-0.697	-0.770
H19	2.870	1.041	-1.733	-2.745	0.955	0.777
H20	1.034	1.285	0.695	-1.283	2.750	4.144
H21	-0.757	-0.247	0.700	-0.238	2.238	-0.795
H22	-2.300	-2.128	1.610	-4.162	1.332	0.493
H23	-1.275	-4.271	2.093	0.774	2.742	-0.308
H24	1.009	-4.706	1.899	-1.374	3.663	-1.492
H25	2.642	-2.872	0.791	-2.623	0.215	0.059

**C/N=C(\CC(C)(C)C)C(F)(F)F**

Energy above the relaxed shape: 0.562 eV

atom	x (Å)	y (Å)	z (Å)	Fx (eV/Å)	Fy (eV/Å)	Fz (eV/Å)
C1	-0.388	1.795	-2.182	-0.006	-0.334	0.179
N2	0.817	1.024	-1.970	0.318	-3.874	2.494
C3	0.825	-0.144	-1.206	0.340	6.789	-4.506
C4	-0.308	-0.718	-0.549	-0.905	-1.371	1.016
C5	-0.498	-0.322	0.935	-0.116	-0.062	0.212
C6	-1.721	-1.080	1.447	-0.014	0.014	0.001
C7	-0.742	1.178	1.067	0.008	0.007	-0.061
C8	0.716	-0.712	1.775	0.016	0.027	0.001
C9	2.211	-0.683	-1.229	0.349	-0.815	0.422
F10	2.178	-1.903	-0.675	0.397	-0.468	0.123
F11	3.070	0.051	-0.515	-0.053	0.046	-0.090
F12	2.724	-0.823	-2.448	-0.156	0.134	0.102
H13	-0.289	2.736	-1.642	0.013	0.015	0.027
H14	-1.313	1.310	-1.869	-0.065	0.025	0.004
H15	-0.446	2.035	-3.241	0.024	-0.007	-0.028
H16	-1.236	-0.498	-1.079	0.137	0.107	-0.096
H17	-0.160	-1.796	-0.602	-0.290	-0.197	0.197
H18	-1.912	-0.833	2.492	0.002	0.004	-0.011
H19	-2.611	-0.822	0.870	0.000	0.002	0.004
H20	-1.571	-2.157	1.375	0.006	-0.005	0.001
H21	-1.628	1.486	0.509	0.006	-0.004	0.013
H22	0.111	1.753	0.703	0.004	0.002	-0.009
H23	-0.898	1.438	2.114	0.002	-0.013	0.019
H24	0.526	-0.479	2.823	-0.011	-0.003	-0.011
H25	1.609	-0.164	1.474	-0.004	0.000	0.001
H26	0.928	-1.777	1.696	-0.001	-0.019	-0.003

**CC(=O)c1cc([SiH3])[nH]n1**

Energy above the relaxed shape: 2.068 eV

atom	x (Å)	y (Å)	z (Å)	Fx (eV/Å)	Fy (eV/Å)	Fz (eV/Å)
C1	-3.114	0.043	-0.927	-0.194	0.061	-0.080
C2	-1.949	0.924	-0.573	-0.191	1.669	-0.036
O3	-2.017	2.137	-0.578	-0.239	0.108	-0.073
C4	-0.679	0.259	-0.204	-2.995	1.665	-0.875
C5	0.533	0.876	0.161	0.159	-0.071	0.047
C6	1.412	-0.160	0.413	-2.111	-1.051	-0.625
Si7	3.190	-0.191	0.953	0.295	-0.188	0.073
N8	0.685	-1.295	0.188	-1.546	-0.991	-0.468
N9	-0.952	-1.005	-0.296	7.284	-1.281	2.147
H10	-2.850	-0.606	-1.761	-0.083	0.048	0.008
H11	-3.966	0.664	-1.181	-0.008	0.057	-0.003
H12	-3.354	-0.608	-0.087	-0.063	0.031	-0.031
H13	0.719	1.933	0.227	-0.174	-0.016	-0.053
H14	3.340	0.467	2.261	-0.064	0.013	-0.015
H15	4.040	0.486	-0.040	-0.065	0.010	-0.016
H16	3.581	-1.612	1.060	-0.010	0.060	-0.002
H17	1.003	-2.243	0.273	0.004	-0.124	0.001